**Computed isomers (gas phase, 298.15 K, machine-learned potential, ±0.3 kcal/mol)**

C15H24FN5O2

isomer,enthalpy above the lowest of these (kcal/mol)
C[C@H](O[C@]1(C(C)(C)F)CCCNC1)/C(C=O)=N/c1nc[nH]c1N,0.0
C[C@H](O[C@]1(C(C)(C)F)CCCNC1)/C(C=O)=N\c1nc[nH]c1N,0.1
C[C@H](O[C@@]1(C(C)(C)F)CCCNC1)/C(C=O)=N\c1nc[nH]c1N,2.8
C[C@H](O[C@@]1(C(C)(C)F)CCCNC1)/C(C=O)=N/c1nc[nH]c1N,3.3

C13H24N4O

isomer,enthalpy above the lowest of these (kcal/mol)
C=CCNC[C@]12CNCN[C@@H]1CCC[C@@H]2C(N)=O,0.0
C=CCNC[C@]12CNCN[C@H]1CCC[C@@H]2C(N)=O,0.3
C=CCNC[C@]12CNCN[C@H]1CCC[C@H]2C(N)=O,1.9
C=CCNC[C@]12CNCN[C@@H]1CCC[C@H]2C(N)=O,2.0

C11H15N

isomer,enthalpy above the lowest of these (kcal/mol)
CC(C)[C@@H]1C=C[C@H](CC#N)C=C1,0.0
CC(C)[C@@H]1C=C[C@@H](CC#N)C=C1,0.2